# Enthalpies of isomers, computed (gas phase, 298.15 K)

## C12H11NO3S (±0.03 eV)

isomer	enthalpy above the lowest of these (eV)
CSc1oc(Cc2ccccc2)cc1[N+](=O)[O-]	2.428
C=C[C@@H](C=O)S/C=C/c1ccc([N+](=O)[O-])cc1	3.219
C[S@@](=O)CC(=O)/C=C(\O)c1ccc(C#N)cc1	0.000

## C11H20O (±0.01 eV)

isomer	enthalpy above the lowest of these (eV)
C=C[C@@H]1C[C@H](C(C)(C)C)C[C@H]1O	0.002
C=C[C@@H]1C[C@@H](C(C)(C)C)C[C@H]1O	0.000
C=C[C@@H]1C[C@H](C(C)(C)C)C[C@@H]1O	0.010
C=C[C@@H]1C[C@@H](C(C)(C)C)C[C@@H]1O	0.023

## C10H11FO (±0.01 eV)

isomer	enthalpy above the lowest of these (eV)
C/C=C\[C@@H](O)c1ccc(F)cc1	0.074
C/C=C/[C@@H](O)c1ccc(F)cc1	0.000

## C14H16O2S (±0.03 eV)

isomer	enthalpy above the lowest of these (eV)
C=C[C@@H](CC(=O)O)S/C=C/c1ccc(C)cc1	0.000
C=C[C@@H](S/C=C/c1ccc(OC)cc1)C(C)=O	1.197
C=C[C@@H](Oc1ccccc1)S/C=C\CC(C)=O	1.269

## C12H18O (±0.02 eV)

isomer	enthalpy above the lowest of these (eV)
CCOc1ccccc1C(C)(C)C	0.434
C=CC(C=C)OC/C=C/C1CCC1	3.444
OCCCCCCc1ccccc1	0.377
Cc1ccc(C[C@@H](O)C(C)C)cc1	0.000
CC(=O)[C@@H]1C=CCC[C@H]1C1CCC1	1.331

## C10H13NO4S2 (±0.012 eV)

isomer	enthalpy above the lowest of these (eV)
O=C(O)[C@@H]1CCC[C@@H](S(=O)(=O)c2ccns2)C1	0.028
O=C(O)[C@@H]1CCC[C@H](S(=O)(=O)c2ccns2)C1	0.000

## C9H11NO3S (±0.01 eV)

isomer	enthalpy above the lowest of these (eV)
CS(=O)(=O)/C=C(\O)Cc1ccncc1	0.000
CS(=O)(=O)/C=C(/O)Cc1ccncc1	0.288

## C9H13N5O (±0.011 eV)

isomer	enthalpy above the lowest of these (eV)
N#C[C@@H]1NN[C@H]2N[C@@H](C#CNO)CC[C@@H]21	0.000
N#C[C@@H]1NN[C@@H]2N[C@H](C#CNO)CC[C@@H]21	0.083
N#C[C@@H]1NN[C@@H]2N[C@H](C#CNO)CC[C@H]21	0.034
N#C[C@@H]1NN[C@@H]2N[C@@H](C#CNO)CC[C@H]21	0.225